Relaxed molecules: calculated positions (Å); atoms in the order of the SMILES, hydrogens last

atom x y z
C1 -2.16 -4.43 1.78
C2 -2.03 -3.19 1.30
C3 -0.94 -2.75 0.37
C4 0.09 -1.91 1.13
O5 0.74 -2.69 2.13
C6 1.18 -1.44 0.22
C7 1.21 -0.30 -0.49
C8 0.12 0.70 -0.49
O9 -1.03 0.40 -0.18
C10 0.44 2.10 -0.88
C11 -0.61 2.94 -1.25
C12 -0.36 4.26 -1.61
C13 0.94 4.75 -1.58
C14 1.99 3.93 -1.20
C15 1.74 2.60 -0.86
H16 -2.94 -4.69 2.47
H17 -1.49 -5.22 1.46
H18 -2.72 -2.42 1.63
H19 -0.44 -3.61 -0.06
H20 -1.35 -2.13 -0.43
H21 -0.42 -1.05 1.58
H22 0.05 -3.16 2.61
H23 2.03 -2.11 0.16
H24 2.08 -0.09 -1.10
H25 -1.62 2.54 -1.26
H26 -1.18 4.90 -1.90
H27 1.13 5.78 -1.84
H28 3.00 4.31 -1.16
H29 2.56 1.97 -0.56

Bonds of each atom but hydrogen, with their lengths:
C1: C2 1.34, H16 1.07, H17 1.08
C2: C1 1.34, C3 1.50, H18 1.09
C3: C2 1.50, C4 1.53, H19 1.08, H20 1.09
C4: C3 1.53, O5 1.43, C6 1.50, H21 1.10
O5: C4 1.43, H22 0.96
C6: C4 1.50, C7 1.34, H23 1.08
C7: C6 1.34, C8 1.48, H24 1.08
C8: C7 1.48, O9 1.23, C10 1.49
O9: C8 1.23
C10: C8 1.49, C11 1.39, C15 1.39
C11: C10 1.39, C12 1.39, H25 1.09
C12: C11 1.39, C13 1.39, H26 1.08
C13: C12 1.39, C14 1.39, H27 1.08
C14: C13 1.39, C15 1.40, H28 1.08
C15: C10 1.39, C14 1.40, H29 1.08

Double bonds: C1=C2, C6=C7, C8=O9
Aromatic bonds: C10:C11, C10:C15, C11:C12, C12:C13, C13:C14, C14:C15

C4 [C@@H]: H21, O5, C6 clockwise seen from C3
C6=C7 Z: C4 and C8 on the same side

SMILES: C=CC[C@@H](O)/C=C\C(=O)c1ccccc1


atom x y z
C1 -0.33 -2.33 -1.38
P2 -0.84 -1.80 0.30
C3 0.64 -2.34 1.24
C4 -0.53 -0.01 0.20
C5 -1.44 0.96 0.54
C6 -0.95 2.28 0.37
C7 0.32 2.25 -0.11
N8 1.13 3.40 -0.41
O9 0.64 4.51 -0.22
O10 2.26 3.19 -0.84
S11 0.95 0.68 -0.35
H12 -1.02 -1.91 -2.11
H13 0.68 -2.01 -1.63
H14 -0.39 -3.41 -1.44
H15 1.57 -2.01 0.78
H16 0.59 -1.94 2.26
H17 0.64 -3.43 1.31
H18 -2.43 0.72 0.91
H19 -1.49 3.19 0.58

Bonds of each atom but hydrogen, with their lengths:
C1: P2 1.83, H12 1.09, H13 1.09, H14 1.08
P2: C1 1.83, C3 1.83, C4 1.82
C3: P2 1.83, H15 1.09, H16 1.10, H17 1.09
C4: P2 1.82, C5 1.37, S11 1.72
C5: C4 1.37, C6 1.42, H18 1.08
C6: C5 1.42, C7 1.36, H19 1.08
C7: C6 1.36, N8 1.44, S11 1.71
N8: C7 1.44, O9 1.23, O10 1.23
O9: N8 1.23
O10: N8 1.23
S11: C4 1.72, C7 1.71

Double bond: N8=O9
Aromatic bonds: C4:C5, C4:S11, C5:C6, C6:C7, C7:S11

SMILES: CP(C)c1ccc([N+](=O)[O-])s1


atom x y z
C1 -1.83 -1.41 -2.00
S2 -0.67 -0.05 -1.79
O3 -1.45 1.08 -1.25
C4 0.32 -0.74 -0.47
C5 -0.17 -1.76 0.20
O6 -0.66 -2.69 0.70
C7 1.54 0.02 -0.06
S8 1.40 0.71 1.58
C9 0.17 1.96 1.44
O10 2.66 1.33 1.88
O11 0.90 -0.34 2.42
H12 -2.39 -1.56 -1.09
H13 -2.50 -1.08 -2.79
H14 -1.30 -2.31 -2.30
H15 1.74 0.83 -0.76
H16 2.43 -0.60 0.00
H17 0.56 2.78 0.84
H18 -0.73 1.54 0.99
H19 -0.03 2.29 2.46

Bonds of each atom but hydrogen, with their lengths:
C1: S2 1.80, H12 1.08, H13 1.09, H14 1.09
S2: C1 1.80, O3 1.48, C4 1.79
O3: S2 1.48
C4: S2 1.79, C5 1.32, C7 1.49
C5: C4 1.32, O6 1.16
O6: C5 1.16
C7: C4 1.49, S8 1.78, H15 1.09, H16 1.09
S8: C7 1.78, C9 1.76, O10 1.44, O11 1.43
C9: S8 1.76, H17 1.09, H18 1.09, H19 1.09
O10: S8 1.44
O11: S8 1.43

Double bonds: S2=O3, C4=C5, C5=O6, S8=O10, S8=O11

SMILES: C[S@@](=O)C(=C=O)CS(C)(=O)=O